Proton affinities (computed, isolated molecules, 298.15 K, from a machine-learned potential, ±0.5 kcal/mol):

**O=C(O)Cc1cnco1**

ion formed	atom	proton affinity (kcal/mol)
O=C(O)Cc1c[nH+]co1	N	214.9
OC(=[OH+])Cc1cnco1	O	191.1

**C#CCCC(=O)S**

ion formed	atom	proton affinity (kcal/mol)
C#CCCC(=[OH+])S	O	199.1
C#CCCC(=O)[SH2+]	S	181.8

**CCC1CN1C1CC1**

ion formed	atom	proton affinity (kcal/mol)
CCC1C[NH+]1C1CC1	N	227.2